# Effects of one substituent, computed (isolated molecules, 298.15 K, ±2 kJ/mol)

## Deprotonation enthalpy

substituent: molecule; product; deprotonation enthalpy (kJ/mol)
formyl: O=CCC(=O)Nc1cccc(-c2ccccc2)c1; O=C[CH-]C(=O)Nc1cccc(-c2ccccc2)c1; 1372.6
cyano: N#CCC(=O)Nc1cccc(-c2ccccc2)c1; N#C[CH-]C(=O)Nc1cccc(-c2ccccc2)c1; 1403.0
vinyl: C=CCC(=O)Nc1cccc(-c2ccccc2)c1; C=C[CH-]C(=O)Nc1cccc(-c2ccccc2)c1; 1468.4
mercapto: O=C(CS)Nc1cccc(-c2ccccc2)c1; O=C([CH-]S)Nc1cccc(-c2ccccc2)c1; 1474.2
methylthio: CSCC(=O)Nc1cccc(-c2ccccc2)c1; CS[CH-]C(=O)Nc1cccc(-c2ccccc2)c1; 1476.7
bromo: O=C(CBr)Nc1cccc(-c2ccccc2)c1; O=C([CH-]Br)Nc1cccc(-c2ccccc2)c1; 1489.5
chloro: O=C(CCl)Nc1cccc(-c2ccccc2)c1; O=C([CH-]Cl)Nc1cccc(-c2ccccc2)c1; 1493.6
hydroxymethyl: O=C(CCO)Nc1cccc(-c2ccccc2)c1; O=C([CH-]CO)Nc1cccc(-c2ccccc2)c1; 1499.7
aminomethyl: NCCC(=O)Nc1cccc(-c2ccccc2)c1; NC[CH-]C(=O)Nc1cccc(-c2ccccc2)c1; 1518.1
hydroxy: O=C(CO)Nc1cccc(-c2ccccc2)c1; O=C([CH-]O)Nc1cccc(-c2ccccc2)c1; 1521.5
ethyl: CCCC(=O)Nc1cccc(-c2ccccc2)c1; CC[CH-]C(=O)Nc1cccc(-c2ccccc2)c1; 1525.4
fluoro: O=C(CF)Nc1cccc(-c2ccccc2)c1; O=C([CH-]F)Nc1cccc(-c2ccccc2)c1; 1528.3
methyl: CCC(=O)Nc1cccc(-c2ccccc2)c1; C[CH-]C(=O)Nc1cccc(-c2ccccc2)c1; 1529.0
H: CC(=O)Nc1cccc(-c2ccccc2)c1; [CH2-]C(=O)Nc1cccc(-c2ccccc2)c1; 1530.0
methoxy: COCC(=O)Nc1cccc(-c2ccccc2)c1; CO[CH-]C(=O)Nc1cccc(-c2ccccc2)c1; 1533.1
amino: NCC(=O)Nc1cccc(-c2ccccc2)c1; N[CH-]C(=O)Nc1cccc(-c2ccccc2)c1; 1533.6

## Proton affinity

substituent: molecule; product; proton affinity (kJ/mol)
methylsulfonyl: CS(=O)(=O)CSSCC(=O)O; CS(=O)(=O)C[SH+]SCC(=O)O; 781.9
methylsulfinyl: CS(=O)CSSCC(=O)O; CS(=O)C[SH+]SCC(=O)O; 782.2
4-nitrophenyl: O=C(O)CSSCc1ccc([N+](=O)[O-])cc1; O=C(O)CS[SH+]Cc1ccc([N+](=O)[O-])cc1; 804.5
H: CSSCC(=O)O; C[SH+]SCC(=O)O; 818.6
methyl: CCSSCC(=O)O; CC[SH+]SCC(=O)O; 829.2
isopropyl: CC(C)CSSCC(=O)O; CC(C)C[SH+]SCC(=O)O; 834.4